Computed heats of reaction (isolated molecules, 298.15 K, from a machine-learned potential, ±2 kJ/mol):

| reaction | type | ΔH (kJ/mol) | Gibbs energy of reaction (kJ/mol) |
| --- | --- | --- | --- |
| C=CCC(CN)NC(C)=O + C → C=C + CCC(CN)NC(C)=O | exchange of groups with methane | 23.9 | 20.5 |
| C=CCC(CN)NC(C)=O + Cl → CC(=O)NC(CN)CC(C)Cl | addition of hydrogen chloride to the C=C bond | -71.6 | -24.6 |
| C=CCC(CN)OC + O → COC(CN)CC(C)O | addition of water to the C=C bond | -55.3 | -6.6 |
| C=CCC(CN)OC + Cl → COC(CN)CC(C)Cl | addition of hydrogen chloride to the C=C bond | -76.6 | -30.7 |
| C=CCCC(CN)CN + [H][H] → CCCCC(CN)CN | hydrogenation of the C=C bond | -124.6 | -88.9 |
| C=CCCC(CN)CN + C=CC=C → NCC(CN)CCC1CC=CCC1 | Diels-Alder reaction with 1,3-butadiene | -165.5 | -101.7 |
| C=CCCC(F)CN + C → C=C + CCCC(F)CN | exchange of groups with methane | 21.4 | 17.3 |
| C=CCCC(F)CN + ClCl → C=CCCC(F)(Cl)CN + Cl | chlorination of a saturated carbon | -138.5 | -135.1 |
| CC#CC(C)CN + C → CC + CC#CCCN | exchange of groups with methane | 17.3 | 13.4 |
| CC#CC(C)CN + [H][H] → CC=CC(C)CN | hydrogenation of the C#C bond to C=C | -160.1 | -120.2 |
| CC#CCC(Br)CN → CC#CC=CCN + Br | loss of hydrogen bromide | 69.1 | 23.1 |
| CC#CCC(Br)CN → CC#CCC=CN + Br | loss of hydrogen bromide | 61.7 | 15.4 |
| CC#CCC(CN)C(C)(C)C + C → C#CC + CCC(CN)C(C)(C)C | exchange of groups with methane | 33.6 | 31.9 |
| CC#CCC(CN)C(C)(C)C + ClCl → CC#CCC(CN)C(C)(C)CCl + Cl | chlorination of a saturated carbon | -121.2 | -118.6 |
| CC#CCC(CN)C(C)C + C → CC#CCCCN + CC(C)C | exchange of groups with methane | 11.2 | 3.7 |
| CC#CCC(CN)C(C)C + C → C#CCC(CN)C(C)C + CC | exchange of groups with methane | 27.2 | 27.9 |